# Calculated bond lengths and angles of C=C[C@@H]1[C@H](O)[C@@]2(Br)CCCC[C@@]12CCCc1nccnn1 (gas phase, atoms numbered as in the SMILES, hydrogens last)

bond	length (Å)
C1=C2	1.333
C2-C3	1.491
C3-C4	1.557
C4-O5	1.390
C4-C6	1.548
C6-Br7	1.978
C6-C8	1.517
C8-C9	1.526
C9-C10	1.522
C10-C11	1.525
C11-C12	1.548
C12-C13	1.520
C13-C14	1.526
C14-C15	1.534
C15-C16	1.497
C16:N17	1.342
N17:C18	1.323
C18:C19	1.391
C19:N20	1.328
N20:N21	1.328
C12-C3	1.572
N21:C16	1.338
C12-C6	1.567
C1-H22	1.083
C1-H23	1.080
C2-H24	1.083
C3-H25	1.091
C4-H26	1.091
O5-H27	0.963
C8-H28	1.092
C8-H29	1.092
C9-H30	1.093
C9-H31	1.090
C10-H32	1.091
C10-H33	1.091
C11-H34	1.093
C11-H35	1.093
C13-H36	1.094
C13-H37	1.089
C14-H38	1.091
C14-H39	1.093
C15-H40	1.089
C15-H41	1.089
C18-H42	1.082
C19-H43	1.080

angle	value (degrees)
C1-C2-C3	122.8
C2-C3-C4	115.8
C2-C3-C12	117.4
C4-C3-C12	87.2
C3-C4-O5	121.6
C3-C4-C6	90.3
O5-C4-C6	121.1
C4-C6-Br7	108.9
C4-C6-C8	119.7
C4-C6-C12	87.7
Br7-C6-C8	105.9
Br7-C6-C12	112.8
C8-C6-C12	120.9
C6-C8-C9	112.1